# Calculated isomers of C6H8O4 (isolated molecules, 298.15 K, from a machine-learned potential, ±0.2 kcal/mol)

isomer	enthalpy above the lowest of these (kcal/mol)
CC(=O)/C=C(\O)OC(C)=O	0.0
CC(=O)/C=C(/O)OC(C)=O	10.0